Bond strengths, computed (gas phase, 298.15 K, ±2 kJ/mol)

CC(=O)OC=COCP(C)C:

bond  radicals formed                              bond dissociation enthalpy (kJ/mol)
C-C   [CH3] (methyl radical) + CP(C)COC=CO[C]=O    400
C-O   C[C]=O (acetyl radical) + CP(C)COC=C[O]      282
C-O   CC([O])=O + [CH]=COCP(C)C                    407
C-O   [CH]=COC(C)=O + CP(C)C[O]                    382
C-O   CC(=O)OC=C[O] + [CH2]P(C)C                   218
C-P   [CH2]OC=COC(C)=O + C[P]C                     290
C-P   C[P]COC=COC(C)=O + [CH3] (methyl radical)    315
C-H   [CH2]C(=O)OC=COCP(C)C + [H] (hydrogen atom)  411
C-H   CC(=O)O[C]=COCP(C)C + [H] (hydrogen atom)    472
C-H   CC(=O)OC=[C]OCP(C)C + [H] (hydrogen atom)    458
C-H   CC(=O)OC=CO[CH]P(C)C + [H] (hydrogen atom)   387
C-H   [CH2]P(C)COC=COC(C)=O + [H] (hydrogen atom)  413

CC(=O)NNc1cc(C(F)F)ncn1:

bond  radicals formed                                    bond dissociation enthalpy (kJ/mol)
C-C   [CH3] (methyl radical) + O=[C]NNc1cc(C(F)F)ncn1    376
C-N   C[C]=O (acetyl radical) + [NH]Nc1cc(C(F)F)ncn1     315
N-N   CC([NH])=O + [NH]c1cc(C(F)F)ncn1                   300
C-N   CC(=O)N[NH] + FC(F)c1c[c]ncn1                      360
C-C   CC(=O)NNc1c[c]ncn1 + F[CH]F                        423
C-F   CC(=O)NNc1cc([CH]F)ncn1 + [F] (fluorine atom)      450
C-H   [CH2]C(=O)NNc1cc(C(F)F)ncn1 + [H] (hydrogen atom)  412
N-H   CC(=O)[N]Nc1cc(C(F)F)ncn1 + [H] (hydrogen atom)    334
N-H   CC(=O)N[N]c1cc(C(F)F)ncn1 + [H] (hydrogen atom)    324
C-H   CC(=O)NNc1[c]c(C(F)F)ncn1 + [H] (hydrogen atom)    484
C-H   CC(=O)NNc1cc([C](F)F)ncn1 + [H] (hydrogen atom)    400
C-H   CC(=O)NNc1cc(C(F)F)n[c]n1 + [H] (hydrogen atom)    457

CC(=O)COc1cccc(N)c1:

bond  radicals formed                                bond dissociation enthalpy (kJ/mol)
C-C   [CH3] (methyl radical) + Nc1cccc(OC[C]=O)c1    362
C-C   C[C]=O (acetyl radical) + [CH2]Oc1cccc(N)c1    337
C-O   [CH2]C(C)=O + Nc1cccc([O])c1                   249
C-O   CC(=O)C[O] + Nc1c[c]ccc1                       424
C-N   CC(=O)COc1c[c]ccc1 + [NH2] (amino radical)     438
C-H   [CH2]C(=O)COc1cccc(N)c1 + [H] (hydrogen atom)  401
C-H   CC(=O)[CH]Oc1cccc(N)c1 + [H] (hydrogen atom)   361
C-H   CC(=O)COc1[c]ccc(N)c1 + [H] (hydrogen atom)    476
C-H   CC(=O)COc1c[c]cc(N)c1 + [H] (hydrogen atom)    471
C-H   CC(=O)COc1cc[c]c(N)c1 + [H] (hydrogen atom)    478
N-H   CC(=O)COc1cccc([NH])c1 + [H] (hydrogen atom)   382
C-H   CC(=O)COc1[c]c(N)ccc1 + [H] (hydrogen atom)    475

CS(=O)(=O)CC(=O)OCN:

bond  radicals formed                                 bond dissociation enthalpy (kJ/mol)
C-S   [CH3] (methyl radical) + NCOC(=O)C[S](=O)=O     310
C-S   C[S](=O)=O + [CH2]C(=O)OCN                      277
C-C   [CH2]S(C)(=O)=O + NCO[C]=O                      389
C-O   CS(=O)(=O)C[C]=O + NC[O]                        425
C-O   CS(=O)(=O)CC([O])=O + [CH2]N                    380
C-N   [CH2]OC(=O)CS(C)(=O)=O + [NH2] (amino radical)  384
C-H   [CH2]S(=O)(=O)CC(=O)OCN + [H] (hydrogen atom)   438
C-H   CS(=O)(=O)[CH]C(=O)OCN + [H] (hydrogen atom)    419
C-H   CS(=O)(=O)CC(=O)O[CH]N + [H] (hydrogen atom)    408
N-H   CS(=O)(=O)CC(=O)OC[NH] + [H] (hydrogen atom)    436